# Calculated geometry and vibrations of CC(=O)c1ccc(OS(C)(=O)=O)cc1, C9H10O4S (isolated molecules, Å, at the energy minimum)

24
CC(=O)c1ccc(OS(C)(=O)=O)cc1
C 2.8554 1.7634 -2.3567
C 1.8024 2.2417 -1.3909
O 1.7881 3.3894 -0.9954
C 0.7671 1.2688 -0.9216
C 0.7546 -0.0626 -1.3373
C -0.2200 -0.9425 -0.8815
C -1.1752 -0.4678 0.0029
O -2.2059 -1.2947 0.4520
S -1.8655 -2.5004 1.4518
C -1.4949 -1.6370 2.9377
O -0.6889 -3.1630 1.0059
O -3.0938 -3.1900 1.5934
C -1.1908 0.8549 0.4272
C -0.2158 1.7215 -0.0395
H 2.3956 1.3810 -3.2678
H 3.5096 2.5945 -2.5977
H 3.4379 0.9544 -1.9161
H 1.5046 -0.4274 -2.0238
H -0.2387 -1.9753 -1.1912
H -2.3765 -1.0838 3.2457
H -0.6494 -0.9779 2.7601
H -1.2358 -2.3921 3.6748
H -1.9673 1.1876 1.1008
H -0.1970 2.7572 0.2670

Frequencies (harmonic, cm-1): 28, 48, 54, 85, 140, 176, 191, 216, 267, 273, 300, 343, 385, 421, 422, 470, 495, 533, 541, 588, 605, 642, 678, 745, 759, 810, 844, 866, 892, 970, 976, 988, 991, 999, 1035, 1048, 1097, 1121, 1180, 1209, 1239, 1294, 1324, 1330, 1364, 1395, 1433, 1442, 1466, 1470, 1478, 1488, 1540, 1631, 1648, 1748, 3047, 3068, 3118, 3168, 3173, 3184, 3201, 3206, 3216, 3234
Zero-point energy: 4.918 eV
Entropy at 298.15 K (vibrations below 60 cm^-1 counted as 60): 484.1 J/(mol K)
Rotational constants (GHz): 1.893, 0.283, 0.266